# Geometry and vibrations, computed (gas phase, Å, at the energy minimum)

## CC(=O)c1ccc2ccc(N(C)[C@@H]3CCO3)cc2n1, C15H16N2O2

35
C15H16N2O2
C 3.0238 2.8861 -2.5204
C 2.4791 3.7816 -1.4457
O 2.8174 4.9415 -1.3268
C 1.4771 3.1945 -0.4898
C 0.9356 4.0202 0.5217
C 0.0285 3.4748 1.3885
C -0.3335 2.1181 1.2462
C -1.2627 1.4692 2.0963
C -1.5863 0.1565 1.8997
C -0.9895 -0.5953 0.8498
N -1.4061 -1.9383 0.6816
C -1.0887 -2.8047 1.8148
C -1.1597 -2.4948 -0.6036
C -1.7526 -3.8699 -0.9370
C -0.3083 -4.2880 -1.2291
O 0.1931 -2.9980 -0.8184
C -0.0702 0.0087 0.0238
C 0.2589 1.3757 0.1958
N 1.1623 1.9265 -0.6603
H 2.2100 2.5027 -3.1334
H 3.7280 3.4492 -3.1240
H 3.5061 2.0192 -2.0723
H 1.2539 5.0497 0.5785
H -0.4147 4.0642 2.1808
H -1.7322 2.0350 2.8902
H -2.3270 -0.3205 2.5261
H -0.0228 -3.0429 1.8506
H -1.3667 -2.3060 2.7379
H -1.6581 -3.7279 1.7515
H -1.3924 -1.7252 -1.3388
H -2.4289 -3.8672 -1.7862
H -2.2228 -4.3816 -0.1043
H 0.0975 -5.0877 -0.6103
H -0.0872 -4.4864 -2.2769
H 0.4390 -0.5391 -0.7565

Vibrational wavenumbers, cm⁻¹: 30, 40, 46, 58, 83, 91, 103, 132, 138, 181, 201, 244, 271, 283, 331, 346, 365, 397, 428, 487, 494, 514, 531, 585, 600, 634, 658, 670, 695, 724, 786, 789, 800, 814, 823, 870, 890, 913, 929, 960, 968, 974, 980, 987, 1002, 1014, 1043, 1045, 1106, 1112, 1140, 1146, 1150, 1163, 1172, 1216, 1219, 1258, 1267, 1275, 1282, 1304, 1325, 1338, 1358, 1380, 1401, 1414, 1438, 1462, 1464, 1467, 1473, 1487, 1490, 1510, 1524, 1542, 1548, 1605, 1639, 1667, 1753, 3026, 3052, 3059, 3080, 3101, 3106, 3120, 3132, 3154, 3167, 3170, 3178, 3180, 3198, 3206, 3225
Zero-point energy: 7.761 eV
Entropy at 298.15 K (vibrations below 60 cm^-1 counted as 60): 560.9 J/(mol K)
Rotational constants (GHz): 0.737, 0.198, 0.160

## CCc1nc(C(=O)OC)cc2cc(OC(=O)c3csnn3)ccc12, C16H13N3O4S

37
C16H13N3O4S
C 1.2295 -3.7371 -0.7226
C 0.2035 -3.4389 0.3707
C 0.3140 -2.0221 0.8608
N 0.9990 -1.8417 1.9680
C 1.1656 -0.5760 2.4311
C 1.9438 -0.3814 3.6937
O 2.1470 0.7064 4.1792
O 2.3831 -1.5234 4.2200
C 3.1284 -1.3571 5.4301
C 0.6618 0.5375 1.8145
C -0.0778 0.3756 0.6232
C -0.6280 1.4767 -0.0751
C -1.3297 1.2517 -1.2229
O -1.9225 2.3497 -1.8413
C -1.6011 2.5774 -3.1293
O -0.8275 1.9249 -3.7769
C -2.3181 3.7520 -3.6709
C -2.1541 4.1966 -4.9580
S -3.1373 5.5377 -5.1679
N -3.7212 5.4661 -3.5747
N -3.2010 4.4887 -2.9331
C -1.5352 -0.0444 -1.7329
C -1.0057 -1.1173 -1.0650
C -0.2618 -0.9360 0.1269
H 2.2374 -3.5720 -0.3448
H 1.1529 -4.7723 -1.0512
H 1.0868 -3.0927 -1.5896
H 0.3782 -4.0865 1.2269
H -0.8047 -3.6381 0.0056
H 4.0057 -0.7409 5.2519
H 3.4147 -2.3576 5.7321
H 2.5127 -0.8849 6.1912
H 0.8345 1.5140 2.2433
H -0.4995 2.4834 0.2963
H -1.5123 3.7707 -5.7098
H -2.1018 -0.1776 -2.6417
H -1.1595 -2.1111 -1.4577

Vibrational wavenumbers, cm⁻¹: 18, 23, 30, 38, 57, 66, 82, 99, 117, 133, 154, 161, 171, 185, 210, 236, 256, 278, 311, 320, 322, 342, 375, 424, 460, 473, 507, 518, 534, 546, 561, 569, 617, 630, 647, 681, 712, 745, 770, 780, 790, 798, 805, 824, 834, 842, 859, 900, 906, 918, 936, 954, 977, 982, 990, 1030, 1057, 1083, 1091, 1109, 1148, 1166, 1185, 1187, 1222, 1228, 1254, 1274, 1279, 1306, 1320, 1339, 1349, 1374, 1401, 1412, 1430, 1446, 1464, 1486, 1496, 1497, 1506, 1507, 1516, 1521, 1542, 1617, 1640, 1676, 1770, 1793, 3042, 3058, 3065, 3108, 3124, 3129, 3146, 3181, 3204, 3207, 3211, 3223, 3268
Zero-point energy: 7.387 eV
Entropy at 298.15 K (vibrations below 60 cm^-1 counted as 60): 644.9 J/(mol K)
Rotational constants (GHz): 0.528, 0.078, 0.070

## O=C(CCCO)O/N=C\C(F)(F)F, C6H8F3NO3

21
C6H8F3NO3
O -0.8736 -1.6159 -0.4149
C -0.5562 -0.5317 -0.0343
C -0.0396 -0.1492 1.3252
C 0.3582 -1.3599 2.1563
C 1.7372 -1.8882 1.7941
O 1.9114 -2.0786 0.4015
O -0.6561 0.6148 -0.7972
N -1.1568 0.3611 -2.0750
C -1.2590 1.4433 -2.7358
C -0.9119 2.8331 -2.2522
F -1.1619 3.7059 -3.2321
F -1.6403 3.1916 -1.1971
F 0.3728 2.9465 -1.9273
H 0.7925 0.5428 1.1920
H -0.8399 0.4146 1.8082
H -0.3893 -2.1436 2.0254
H 0.3610 -1.0914 3.2134
H 2.4988 -1.1643 2.0837
H 1.9318 -2.8133 2.3437
H 1.1560 -2.5694 0.0663
H -1.6351 1.3517 -3.7440

Vibrational wavenumbers, cm⁻¹: 13, 32, 45, 77, 117, 125, 143, 199, 277, 280, 282, 313, 392, 429, 495, 510, 520, 558, 574, 637, 674, 753, 838, 860, 870, 904, 942, 958, 985, 1043, 1098, 1124, 1131, 1189, 1209, 1219, 1247, 1297, 1300, 1350, 1375, 1389, 1413, 1440, 1462, 1486, 1524, 1700, 1851, 3022, 3052, 3056, 3082, 3100, 3106, 3219, 3812
Zero-point energy: 4.098 eV
Entropy at 298.15 K (vibrations below 60 cm^-1 counted as 60): 482.1 J/(mol K)
Rotational constants (GHz): 1.849, 0.335, 0.326

## C=CCC(=O)O/N=C\CCl, C6H8ClNO2

18
C6H8ClNO2
C 1.1792 0.3763 -3.5825
C 0.7448 -0.4991 -2.6797
C 0.7055 -0.2117 -1.2129
C -0.6481 -0.5244 -0.6300
O -1.5762 -0.9857 -1.2228
O -0.8385 -0.2711 0.7118
N 0.2938 0.2656 1.3623
C 0.0159 0.4522 2.5920
C -1.3035 0.1450 3.2253
Cl -1.2709 0.5364 4.9578
H 1.5125 1.3646 -3.2939
H 1.2105 0.1279 -4.6330
H 0.4010 -1.4762 -2.9924
H 1.4409 -0.8081 -0.6685
H 0.9560 0.8266 -1.0004
H 0.8187 0.8653 3.1875
H -2.0965 0.7247 2.7612
H -1.5450 -0.9086 3.1182

Vibrational wavenumbers, cm⁻¹: 21, 56, 66, 97, 101, 132, 179, 253, 300, 408, 469, 499, 533, 556, 608, 720, 818, 828, 880, 932, 945, 963, 975, 988, 1017, 1076, 1146, 1169, 1192, 1248, 1277, 1324, 1335, 1365, 1443, 1467, 1468, 1690, 1701, 1840, 3055, 3096, 3110, 3146, 3150, 3182, 3200, 3240
Zero-point energy: 3.674 eV
Entropy at 298.15 K (vibrations below 60 cm^-1 counted as 60): 444.4 J/(mol K)
Rotational constants (GHz): 4.295, 0.361, 0.338

## COc1ccc(OC(C)=O)cc1, C9H10O3

22
C9H10O3
C 4.0422 -0.3787 -0.7678
O 3.1187 -1.2683 -0.1725
C 1.8163 -0.8765 -0.1530
C 0.9280 -1.7551 0.4684
C -0.4180 -1.4418 0.5462
C -0.8785 -0.2536 -0.0030
O -2.2512 -0.0121 0.0414
C -2.6763 1.1102 0.6851
C -4.1723 1.1837 0.6480
O -1.9439 1.9059 1.2009
C -0.0118 0.6206 -0.6283
C 1.3451 0.3124 -0.7029
H 5.0136 -0.8531 -0.6812
H 4.0565 0.5797 -0.2459
H 3.8100 -0.2143 -1.8214
H 1.3121 -2.6737 0.8867
H -1.1167 -2.1110 1.0265
H -4.4986 2.0908 1.1430
H -4.5915 0.3122 1.1461
H -4.5149 1.1704 -0.3842
H -0.3813 1.5450 -1.0456
H 2.0129 1.0074 -1.1865

Vibrational wavenumbers, cm⁻¹: 28, 53, 68, 88, 111, 190, 247, 271, 306, 375, 402, 429, 463, 523, 535, 597, 643, 647, 717, 774, 811, 832, 859, 924, 950, 967, 1028, 1032, 1071, 1084, 1120, 1183, 1184, 1213, 1237, 1255, 1288, 1327, 1338, 1409, 1453, 1480, 1481, 1487, 1507, 1518, 1551, 1644, 1663, 1821, 3021, 3068, 3089, 3143, 3160, 3183, 3202, 3212, 3216, 3228
Zero-point energy: 4.755 eV
Entropy at 298.15 K (vibrations below 60 cm^-1 counted as 60): 448.7 J/(mol K)
Rotational constants (GHz): 3.041, 0.440, 0.406

## CCc1cccnc1C1CC1, C10H13N

24
C10H13N
C -0.5039 1.6121 2.0726
C 0.6226 0.6073 1.8340
C 0.9261 0.4298 0.3708
C 2.0133 1.0821 -0.2003
C 2.2723 0.9534 -1.5574
C 1.4168 0.1605 -2.3068
N 0.3695 -0.4790 -1.7874
C 0.1218 -0.3508 -0.4782
C -1.0618 -1.0872 0.0286
C -1.4408 -2.3927 -0.6275
C -2.2843 -1.1830 -0.8545
H -1.4193 1.2983 1.5723
H -0.2301 2.5896 1.6771
H -0.7144 1.7198 3.1359
H 0.3670 -0.3516 2.2857
H 1.5274 0.9528 2.3355
H 2.6564 1.6889 0.4250
H 3.1123 1.4486 -2.0217
H 1.5756 0.0264 -3.3693
H -1.2482 -1.0154 1.0880
H -1.8220 -3.1736 0.0123
H -0.8080 -2.7050 -1.4434
H -2.1997 -0.7042 -1.8179
H -3.2486 -1.1271 -0.3733

Vibrational wavenumbers, cm⁻¹: 46, 102, 107, 166, 199, 223, 291, 324, 365, 458, 491, 548, 580, 606, 720, 786, 793, 799, 813, 833, 838, 919, 933, 961, 985, 993, 1052, 1062, 1067, 1089, 1093, 1109, 1130, 1134, 1184, 1212, 1227, 1257, 1260, 1304, 1311, 1364, 1407, 1414, 1457, 1484, 1487, 1503, 1505, 1506, 1519, 1621, 1637, 3039, 3048, 3086, 3118, 3120, 3148, 3151, 3168, 3172, 3208, 3208, 3242, 3254
Zero-point energy: 5.656 eV
Entropy at 298.15 K (vibrations below 60 cm^-1 counted as 60): 412.1 J/(mol K)
Rotational constants (GHz): 1.381, 1.103, 0.677